Geometry of C[Si](C)(C)N(B(O)O)S(=O)(=O)c1ncns1, C5H12BN3O4S2Si (computed, gas phase, Å, at the energy minimum):

Rotational constants (GHz): 0.579, 0.333, 0.299

28
C5H12BN3O4S2Si
H -4.1454 -2.2086 -0.5095
C 2.3603 -1.2346 0.7917
C 0.0423 0.1041 2.1399
B 0.4660 -0.7617 -1.9880
N -4.4587 -0.3541 0.3775
H 2.9618 1.7763 -0.0984
H 1.6754 2.6706 0.7211
H -0.6121 -0.7621 2.0239
H -0.5731 0.9919 2.2631
N 0.2923 0.2040 -0.8492
H 3.0480 -1.3154 -0.0491
O -1.1037 1.7219 -2.2956
C 2.2746 1.7638 0.7487
H 2.8731 1.7701 1.6619
H 2.9664 -1.0831 1.6883
N -2.5496 -0.8487 -0.8356
S -3.5956 1.0402 0.4640
O -0.7171 2.2853 0.0685
H 0.6176 -0.0420 3.0566
Si 1.2196 0.2416 0.7085
S -0.8881 1.2971 -0.9476
H 1.8456 -2.1873 0.9365
H -0.3673 0.3628 -3.3292
C -3.7627 -1.2159 -0.3317
C -2.3322 0.3868 -0.4741
O 0.0621 -0.4944 -3.2419
O 1.0860 -1.9525 -1.8019
H 1.3144 -2.1560 -0.8983